## Calculated bond dissociation enthalpies of CC(CCc1ccccc1)N[N+](=O)[O-] (isolated molecules, 298.15 K, ±2 kJ/mol)

| bond | radicals formed | bond dissociation enthalpy (kJ/mol) |
| --- | --- | --- |
| C-C | methyl radical, [CH3] + O=[N+]([O-])N[CH]CCc1ccccc1 | 357.4 |
| C-C | C[CH]N[N+](=O)[O-] + [CH2]Cc1ccccc1 | 356.8 |
| C-C | [CH2]C(C)N[N+](=O)[O-] + benzyl radical, [CH2]c1ccccc1 | 329.9 |
| C-C | [CH2]CC(C)N[N+](=O)[O-] + phenyl radical, [c]1ccccc1 | 431.9 |
| C-N | C[CH]CCc1ccccc1 + [NH][N+](=O)[O-] | 385.7 |
| C-H | [CH2]C(CCc1ccccc1)N[N+](=O)[O-] + hydrogen atom, [H] | 426.9 |
| C-H | C[C](CCc1ccccc1)N[N+](=O)[O-] + hydrogen atom, [H] | 395.6 |
| C-H | CC([CH]Cc1ccccc1)N[N+](=O)[O-] + hydrogen atom, [H] | 416.1 |
| C-H | CC(C[CH]c1ccccc1)N[N+](=O)[O-] + hydrogen atom, [H] | 369.1 |
| C-H | CC(CCc1[c]cccc1)N[N+](=O)[O-] + hydrogen atom, [H] | 469.8 |
| C-H | CC(CCc1c[c]ccc1)N[N+](=O)[O-] + hydrogen atom, [H] | 471.4 |
| C-H | CC(CCc1cc[c]cc1)N[N+](=O)[O-] + hydrogen atom, [H] | 472.8 |
| N-H | CC(CCc1ccccc1)[N][N+](=O)[O-] + hydrogen atom, [H] | 417.3 |
| N-N | CC([NH])CCc1ccccc1 + O=[N+][O-] | 214.5 |